**Electron affinities of radicals (calculated, isolated molecules, 298.15 K, ±2 kJ/mol)**

radical: anion | electron affinity (kJ/mol)
- [C]#CCOC(=O)CNC(C)=O: [C-]#CCOC(=O)CNC(C)=O | 343
- C#CCOC(=O)[CH]NC(C)=O: C#CCOC(=O)[CH-]NC(C)=O | 175
- C#CCOC(=O)C[N]C(C)=O: C#CCOC(=O)C[N-]C(C)=O | 290
- C#CCOC(=O)CNC([CH2])=O: C#CCOC(=O)CNC([CH2-])=O | 175